# Computed enthalpies of homolysis (isolated molecules, 298.15 K, some bonds left out, from a machine-learned potential, ±0.5 kcal/mol)

## O=[N+]([O-])OCCOC(F)(F)F

bond  radicals formed                      enthalpy of homolysis (kcal/mol)
C-O   [O][N+](=O)[O-] + [CH2]COC(F)(F)F    81.4
C-C   [CH2]O[N+](=O)[O-] + [CH2]OC(F)(F)F  89.0
C-O   [CH2]CO[N+](=O)[O-] + [O]C(F)(F)F    97.2
C-O   [O]CCO[N+](=O)[O-] + F[C](F)F        104.6
C-F   O=[N+]([O-])OCCO[C](F)F + [F]        128.2
C-H   O=[N+]([O-])OC[CH]OC(F)(F)F + [H]    98.0
N-O   O=[N+][O-] + [O]CCOC(F)(F)F          40.5

## CS(=O)(=O)COCC#N

bond  radicals formed             enthalpy of homolysis (kcal/mol)
C-S   [CH3] + N#CCOC[S](=O)=O     72.1
C-S   C[S](=O)=O + [CH2]OCC#N     67.6
C-O   [CH2]S(C)(=O)=O + N#CC[O]   88.3
C-O   CS(=O)(=O)C[O] + [CH2]C#N   76.7
C-C   [CH2]OCS(C)(=O)=O + [C]#N   114.4
C-H   [CH2]S(=O)(=O)COCC#N + [H]  105.2
C-H   CS(=O)(=O)[CH]OCC#N + [H]   99.2
C-H   CS(=O)(=O)CO[CH]C#N + [H]   90.7

## NC(=O)CCCC(=O)O

bond  radicals formed             enthalpy of homolysis (kcal/mol)
C-N   [NH2] + O=[C]CCCC(=O)O      99.1
C-C   N[C]=O + [CH2]CCC(=O)O      88.6
C-C   [CH2]C(N)=O + [CH2]CC(=O)O  87.6
C-C   [CH2]CC(N)=O + [CH2]C(=O)O  87.4
C-C   [CH2]CCC(N)=O + O=[C]O      94.4
C-O   NC(=O)CCC[C]=O + [OH]       109.5
N-H   [NH]C(=O)CCCC(=O)O + [H]    113.5
C-H   NC(=O)[CH]CCC(=O)O + [H]    94.7
C-H   NC(=O)C[CH]CC(=O)O + [H]    98.7
C-H   NC(=O)CC[CH]C(=O)O + [H]    94.5
O-H   NC(=O)CCCC([O])=O + [H]     109.8

## CN(C)c1ccc(N)nc1

bond  radicals formed             enthalpy of homolysis (kcal/mol)
C-N   [CH3] + C[N]c1ccc(N)nc1     65.7
C-N   C[N]C + Nc1cc[c]cn1         93.6
C-N   CN(C)c1cc[c]nc1 + [NH2]     103.6
C-H   [CH2]N(C)c1ccc(N)nc1 + [H]  90.3
C-H   CN(C)c1[c]cc(N)nc1 + [H]    110.7
C-H   CN(C)c1c[c]c(N)nc1 + [H]    112.3
N-H   CN(C)c1ccc([NH])nc1 + [H]   88.7
C-H   CN(C)c1[c]nc(N)cc1 + [H]    105.2

## O=C1OCC(CCl)C1c1ccc(F)cc1

bond  radicals formed                     enthalpy of homolysis (kcal/mol)
C-C   O=C1OC[CH]C1c1ccc(F)cc1 + [CH2]Cl   88.4
C-Cl  [CH2]C1COC(=O)C1c1ccc(F)cc1 + [Cl]  84.6
C-C   O=C1[CH]C(CCl)CO1 + Fc1cc[c]cc1     99.4
C-F   O=C1OCC(CCl)C1c1cc[c]cc1 + [F]      126.6
C-H   O=C1O[CH]C(CCl)C1c1ccc(F)cc1 + [H]  98.1
C-H   O=C1OC[C](CCl)C1c1ccc(F)cc1 + [H]   96.6
C-H   O=C1OCC([CH]Cl)C1c1ccc(F)cc1 + [H]  97.3
C-H   O=C1OCC(CCl)[C]1c1ccc(F)cc1 + [H]   82.5
C-H   O=C1OCC(CCl)C1c1[c]cc(F)cc1 + [H]   113.4
C-H   O=C1OCC(CCl)C1c1c[c]c(F)cc1 + [H]   115.4

## CC(=O)CC(C)C#N

bond  radicals formed           enthalpy of homolysis (kcal/mol)
C-C   [CH3] + CC(C#N)C[C]=O     85.9
C-C   C[C]=O + [CH2]C(C)C#N     85.1
C-C   [CH2]C(C)=O + C[CH]C#N    75.9
C-C   CC(=O)C[CH]C#N + [CH3]    82.5
C-C   C[CH]CC(C)=O + [C]#N      119.4
C-H   [CH2]C(=O)CC(C)C#N + [H]  96.4
C-H   CC(=O)[CH]C(C)C#N + [H]   93.8
C-H   C[C](C#N)CC(C)=O + [H]    90.5
C-H   [CH2]C(C#N)CC(C)=O + [H]  103.0

## C=CC(NCC(C)=O)C(=O)O

bond  radicals formed                 enthalpy of homolysis (kcal/mol)
C-C   [CH]=C + CC(=O)CN[CH]C(=O)O     79.4
C-N   C=C[CH]C(=O)O + CC(=O)C[NH]     63.9
C-N   C=CC([NH])C(=O)O + [CH2]C(C)=O  79.3
C-C   [CH2]NC(C=C)C(=O)O + C[C]=O     76.2
C-C   C=CC(NC[C]=O)C(=O)O + [CH3]     84.4
C-C   C=C[CH]NCC(C)=O + O=[C]O        69.4
C-O   C=CC([C]=O)NCC(C)=O + [OH]      109.0
C-H   [CH]=CC(NCC(C)=O)C(=O)O + [H]   112.9
C-H   C=[C]C(NCC(C)=O)C(=O)O + [H]    109.2
C-H   C=C[C](NCC(C)=O)C(=O)O + [H]    71.6
N-H   C=CC([N]CC(C)=O)C(=O)O + [H]    98.1
C-H   C=CC(N[CH]C(C)=O)C(=O)O + [H]   79.8
C-H   [CH2]C(=O)CNC(C=C)C(=O)O + [H]  96.7

## CSc1ncc(NC(C)=O)cn1

bond  radicals formed                enthalpy of homolysis (kcal/mol)
C-S   [CH3] + CC(=O)Nc1cnc([S])nc1   77.1
C-S   C[S] + CC(=O)Nc1cn[c]nc1       87.0
C-N   CSc1nc[c]cn1 + CC([NH])=O      110.3
C-N   CSc1ncc([NH])cn1 + C[C]=O      81.2
C-C   CSc1ncc(N[C]=O)cn1 + [CH3]     89.0
C-H   [CH2]Sc1ncc(NC(C)=O)cn1 + [H]  94.8
C-H   CSc1n[c]c(NC(C)=O)cn1 + [H]    105.0
N-H   CSc1ncc([N]C(C)=O)cn1 + [H]    94.7
C-H   [CH2]C(=O)Nc1cnc(SC)nc1 + [H]  97.9